# Computed reaction energies (gas phase, 298.15 K, ±0.9 kcal/mol)

reaction                                                                       type                                             heat of reaction (kcal/mol)  Gibbs energy of reaction (kcal/mol)
COC(=O)CCc1cccc(CN)c1 + ClCl = NCc1cccc(CCC(=O)OCCl)c1 + Cl                    chlorination of a saturated carbon               -28.4                        -26.9
COC(=O)CCc1cccc(Cl)c1 + O[N+](=O)[O-] = COC(=O)CCc1cc(Cl)ccc1[N+](=O)[O-] + O  nitration of the aromatic ring with nitric acid  -28.0                        -26.2